## Computed bonds broken and formed (gas phase, 298.15 K, bond dissociation enthalpies in kcal/mol, machine-learned potential, ±0.5 kcal/mol)

N#Cc1nc(F)cs1 + N -> Nc1nc(F)cs1 + C#N; broken C-C in N#Cc1nc(F)cs1 127.9, N-H in N 107.2; formed C-N in Nc1nc(F)cs1 107.3, C-H in C#N 126.3; ΔH 235.1 - 233.6 = 1.5 kcal/mol

N#Cc1nc(N)cs1 + C -> CC#N + Nc1cscn1; broken C-C in N#Cc1nc(N)cs1 129.0, C-H in C 104.7; formed C-C in CC#N 122.3, C-H in Nc1cscn1 112.1; ΔH 233.7 - 234.4 = -0.7 kcal/mol